## Conformers of C=C(C)C/C(=N/C)OC(F)(F)F, computed (gas phase, atoms numbered as in the SMILES, hydrogens last, ±0.4 kJ/mol)

conformer  shape                                                                      energy above the lowest (kJ/mol)
1          C1-C2-C4-C5 129°; C2-C4-C5-N6 104°; C4-C5-O8-C9 -53°; C5-O8-C9-F10 -160°   0.00
2          C1-C2-C4-C5 -18°; C2-C4-C5-N6 103°; C4-C5-O8-C9 -37°; C5-O8-C9-F10 -168°   0.77
3          C1-C2-C4-C5 112°; C2-C4-C5-N6 -7°; C4-C5-O8-C9 -36°; C5-O8-C9-F10 -169°    1.97
4          C1-C2-C4-C5 -132°; C2-C4-C5-N6 -98°; C4-C5-O8-C9 -43°; C5-O8-C9-F10 -170°  4.33